Bonds broken and formed, computed (isolated molecules, 298.15 K, bond dissociation enthalpies in kJ/mol, ±2 kJ/mol):

CC(CC(=O)O)N(C)C + ClCl (chlorine) -> Cl (hydrogen chloride) + CC(CC(=O)O)N(C)CCl: ΔH -133 kJ/mol
  broken: H-C in CC(CC(=O)O)N(C)C 391, Cl-Cl in ClCl (chlorine) 242
  formed: H-Cl in Cl (hydrogen chloride) 431, C-Cl in CC(CC(=O)O)N(C)CCl 335

CC(CC(=O)O)OP(=O)(O)O + O (water) -> O=P(O)(O)O (phosphoric acid) + CC(O)CC(=O)O: ΔH 19 kJ/mol
  broken: P-O in CC(CC(=O)O)OP(=O)(O)O 495, O-H in O (water) 496
  formed: P-O in O=P(O)(O)O (phosphoric acid) 516, O-H in CC(O)CC(=O)O 456

CC(CC(=O)O)OS(C)(=O)=O + CCl (chloromethane) -> C (methane) + CC(OS(C)(=O)=O)C(Cl)C(=O)O: ΔH 10 kJ/mol
  broken: H-C in CC(CC(=O)O)OS(C)(=O)=O 407, C-Cl in CCl (chloromethane) 350
  formed: H-C in C (methane) 438, C-Cl in CC(OS(C)(=O)=O)C(Cl)C(=O)O 309

CC(CC(=O)O)S(C)(=O)=O + OO (hydrogen peroxide) -> CC(O)S(C)(=O)=O + O=C(O)CO: ΔH -214 kJ/mol
  broken: C-C in CC(CC(=O)O)S(C)(=O)=O 361, O-O in OO (hydrogen peroxide) 210
  formed: C-O in CC(O)S(C)(=O)=O 406, C-O in O=C(O)CO 379